Computed conformers (isolated molecules, atoms numbered as in the SMILES, hydrogens last, from a machine-learned potential, ±0.4 kJ/mol):

**C[C@@H](C#N)CCC#N**

conformer,shape,energy above the lowest (kJ/mol)
1,C1-C2-C5-C6 177°; C2-C5-C6-C7 -62°,0.0
2,C1-C2-C5-C6 179°; C2-C5-C6-C7 -177°,3.3
3,C1-C2-C5-C6 59°; C2-C5-C6-C7 55°,4.8
4,C1-C2-C5-C6 -64°; C2-C5-C6-C7 -179°,6.1
5,C1-C2-C5-C6 -63°; C2-C5-C6-C7 79°,6.8

**C[C@@H](C#N)CCC(F)(F)F**

conformer,shape,energy above the lowest (kJ/mol)
1,C1-C2-C5-C6 178°; C2-C5-C6-C7 -178°; C5-C6-C7-F8 59°,0.0
2,C1-C2-C5-C6 -177°; C2-C5-C6-C7 -69°; C5-C6-C7-F8 -173°,1.4
3,C1-C2-C5-C6 -63°; C2-C5-C6-C7 -178°; C5-C6-C7-F8 -59°,2.6
4,C1-C2-C5-C6 64°; C2-C5-C6-C7 175°; C5-C6-C7-F8 180°,5.4
5,C1-C2-C5-C6 57°; C2-C5-C6-C7 64°; C5-C6-C7-F8 171°,5.8

**C[C@@H](C#N)CCC(N)=O**

conformer,shape,energy above the lowest (kJ/mol)
1,C1-C2-C5-C6 -179°; C2-C5-C6-C7 -64°; C5-C6-C7-N8 161°; C6-C7-N8-H18 -11°,0.0
2,C1-C2-C5-C6 179°; C2-C5-C6-C7 -174°; C5-C6-C7-N8 -151°; C6-C7-N8-H18 -179°,6.1
3,C1-C2-C5-C6 -62°; C2-C5-C6-C7 81°; C5-C6-C7-N8 -149°; C6-C7-N8-H18 -174°,6.3
4,C1-C2-C5-C6 -65°; C2-C5-C6-C7 -179°; C5-C6-C7-N8 171°; C6-C7-N8-H18 -11°,9.3
5,C1-C2-C5-C6 57°; C2-C5-C6-C7 62°; C5-C6-C7-N8 -162°; C6-C7-N8-H18 -172°,9.4

**C[C@@H](C#N)CCC1CC1**

conformer,shape,energy above the lowest (kJ/mol)
1,C1-C2-C5-C6 176°; C2-C5-C6-C7 -179°; C5-C6-C7-C8 152°,0.0
2,C1-C2-C5-C6 -179°; C2-C5-C6-C7 -60°; C5-C6-C7-C8 -77°,0.2
3,C1-C2-C5-C6 -62°; C2-C5-C6-C7 -174°; C5-C6-C7-C8 84°,2.1
4,C1-C2-C5-C6 67°; C2-C5-C6-C7 62°; C5-C6-C7-C8 -93°,3.3
5,C1-C2-C5-C6 64°; C2-C5-C6-C7 176°; C5-C6-C7-C8 83°,3.3

**C[C@@H](C#N)CCC=O**

conformer,shape,energy above the lowest (kJ/mol)
1,C1-C2-C5-C6 179°; C2-C5-C6-C7 -69°; C5-C6-C7-O8 -3°,0.0
2,C1-C2-C5-C6 179°; C2-C5-C6-C7 -178°; C5-C6-C7-O8 1°,3.9
3,C1-C2-C5-C6 -64°; C2-C5-C6-C7 -178°; C5-C6-C7-O8 -1°,6.6
4,C1-C2-C5-C6 -61°; C2-C5-C6-C7 90°; C5-C6-C7-O8 6°,7.4
5,C1-C2-C5-C6 59°; C2-C5-C6-C7 65°; C5-C6-C7-O8 2°,8.3

**C[C@@H](C#N)CCCN**

conformer,shape,energy above the lowest (kJ/mol)
1,C1-C2-C5-C6 -177°; C2-C5-C6-C7 -53°; C5-C6-C7-N8 -52°; C6-C7-N8-H19 -65°,0.0
2,C1-C2-C5-C6 177°; C2-C5-C6-C7 -179°; C5-C6-C7-N8 63°; C6-C7-N8-H19 -172°,1.9
3,C1-C2-C5-C6 177°; C2-C5-C6-C7 -180°; C5-C6-C7-N8 179°; C6-C7-N8-H19 -58°,4.0
4,C1-C2-C5-C6 -64°; C2-C5-C6-C7 180°; C5-C6-C7-N8 -65°; C6-C7-N8-H19 -70°,4.8
5,C1-C2-C5-C6 -177°; C2-C5-C6-C7 -63°; C5-C6-C7-N8 -177°; C6-C7-N8-H19 55°,5.6